## Calculated conformers (isolated molecules, atoms numbered as in the SMILES, hydrogens last, from a machine-learned potential, ±0.4 kJ/mol)

### Cc1cc(C(=O)O[C@H](C)O)ncc1S(C)(=O)=O

conformer	shape	energy above the lowest (kJ/mol)
1	C3-C4-C5-O6 2°; C4-C5-O7-C8 178°; C5-O7-C8-C9 -176°; O7-C8-O10-H26 -71°; C12-C13-S14-C15 102°; hydrogen bond O10-H···O6 2.15 Å	0.00
2	C3-C4-C5-O6 -7°; C4-C5-O7-C8 179°; C5-O7-C8-C9 -177°; O7-C8-O10-H26 -70°; C12-C13-S14-C15 -102°; hydrogen bond O10-H···O6 2.14 Å	0.31
3	C3-C4-C5-O6 -174°; C4-C5-O7-C8 180°; C5-O7-C8-C9 -176°; O7-C8-O10-H26 -72°; C12-C13-S14-C15 -101°; hydrogen bond O10-H···O6 2.16 Å	4.72
4	C3-C4-C5-O6 8°; C4-C5-O7-C8 -179°; C5-O7-C8-C9 73°; O7-C8-O10-H26 68°; C12-C13-S14-C15 101°; hydrogen bond O10-H···O6 2.07 Å	10.98

### Cc1cc(C(=O)Oc2cc[nH]n2)c([C@H](C)c2cnoc2)nn1

conformer	shape	energy above the lowest (kJ/mol)
1	C3-C4-C5-O6 -137°; C4-C5-O7-C8 178°; C5-O7-C8-C9 -91°; C4-C13-C14-C15 -175°; C13-C14-C16-C17 65°	0.00
2	C3-C4-C5-O6 -138°; C4-C5-O7-C8 179°; C5-O7-C8-C9 -80°; C4-C13-C14-C15 -178°; C13-C14-C16-C17 -129°	0.71
3	C3-C4-C5-O6 30°; C4-C5-O7-C8 -179°; C5-O7-C8-C9 -33°; C4-C13-C14-C15 -173°; C13-C14-C16-C17 59°	1.03
4	C3-C4-C5-O6 -30°; C4-C5-O7-C8 179°; C5-O7-C8-C9 17°; C4-C13-C14-C15 -131°; C13-C14-C16-C17 -116°	3.04
5	C3-C4-C5-O6 153°; C4-C5-O7-C8 177°; C5-O7-C8-C9 -16°; C4-C13-C14-C15 -137°; C13-C14-C16-C17 -105°	5.45

### Cc1cc(C(=O)S(=O)(=O)c2cccc3ccccc23)co1

conformer	shape	energy above the lowest (kJ/mol)
1	C3-C4-C5-O6 -5°; C4-C5-S7-O8 -84°; C5-S7-C10-C11 111°	0.00
2	C3-C4-C5-O6 5°; C4-C5-S7-O8 -53°; C5-S7-C10-C11 -109°	0.28
3	C3-C4-C5-O6 -5°; C4-C5-S7-O8 -67°; C5-S7-C10-C11 -108°	1.30
4	C3-C4-C5-O6 8°; C4-C5-S7-O8 -33°; C5-S7-C10-C11 -111°	3.51

### Cc1cc(C(=O)c2nnc(C(F)(F)F)o2)nc(N)n1

conformer	shape	energy above the lowest (kJ/mol)
1	C3-C4-C5-O6 27°; C4-C5-C7-N8 30°; N9-C10-C11-F12 126°; N16-C17-N18-H24 -166°	0.00
2	C3-C4-C5-O6 -26°; C4-C5-C7-N8 -29°; N9-C10-C11-F12 3°; N16-C17-N18-H24 166°	0.64
3	C3-C4-C5-O6 17°; C4-C5-C7-N8 -137°; N9-C10-C11-F12 -121°; N16-C17-N18-H24 -14°	2.12
4	C3-C4-C5-O6 -13°; C4-C5-C7-N8 131°; N9-C10-C11-F12 -122°; N16-C17-N18-H24 -13°	2.14
5	C3-C4-C5-O6 153°; C4-C5-C7-N8 -11°; N9-C10-C11-F12 -2°; N16-C17-N18-H24 -14°	5.49

### Cc1cc(C(C)(C)CCl)cnn1

conformer	shape	energy above the lowest (kJ/mol)
1	C3-C4-C5-C6 -2°; C4-C5-C8-Cl9 -62°	0.00
2	C3-C4-C5-C6 -5°; C4-C5-C8-Cl9 179°	0.87
3	C3-C4-C5-C6 -59°; C4-C5-C8-Cl9 61°	2.05
4	C3-C4-C5-C6 -120°; C4-C5-C8-Cl9 -180°	4.68

### Cc1cc([C@](C)(CO[C@H](O)/C=N/c2ncno2)B(O)O)n[nH]1

conformer	shape	energy above the lowest (kJ/mol)
1	C3-C4-C5-C6 -72°; C4-C5-C7-O8 -74°; C5-C7-O8-C9 -170°; C7-O8-C9-O10 -65°; O8-C9-O10-H33 -88°	0.00
2	C3-C4-C5-C6 -176°; C4-C5-C7-O8 63°; C5-C7-O8-C9 -97°; C7-O8-C9-O10 -125°; O8-C9-O10-H33 180°	23.38
3	C3-C4-C5-C6 -170°; C4-C5-C7-O8 67°; C5-C7-O8-C9 -134°; C7-O8-C9-O10 -167°; O8-C9-O10-H33 -38°	25.61
4	C3-C4-C5-C6 -60°; C4-C5-C7-O8 -177°; C5-C7-O8-C9 180°; C7-O8-C9-O10 -71°; O8-C9-O10-H33 81°	35.28